Computed torsional profiles (gas phase, the rest relaxed at each angle, atoms numbered as in the SMILES, hydrogens last, ±0.004 eV):

**N#CCC1C=CCC=C1**

C2-C3-C4-C5 angle (degrees)  torsional energy (eV)
0                            0.205
60                           0.000
120                          0.155
180                          0.003
240                          0.155
300                          0.000

**N#Cc1ccc(C=N)cc1**

C5-C6-C7-N8 angle (degrees)  torsional energy (eV)
0                            0.000
60                           0.096
120                          0.092
180                          0.000
240                          0.092
300                          0.096

**Cc1ccc(-c2cc(=O)cco2)cc1**

C4-C5-C6-C7 angle (degrees)  torsional energy (eV)
0                            0.005
60                           0.078
120                          0.075
180                          0.005
240                          0.075
300                          0.078

**COC(=O)C1C=C1**

C1-O2-C3-O4 angle (degrees)  torsional energy (eV)
0                            0.000
60                           0.372
120                          0.487
180                          0.340
240                          0.487
300                          0.372

**C=Cc1cccc(-c2ccc(F)cc2)c1**

C1-C2-C3-C4 angle (degrees)  torsional energy (eV)
0                            0.000
60                           0.089
120                          0.086
180                          0.000
240                          0.086
300                          0.089